Reaction energies, computed (isolated molecules, 298.15 K, machine-learned potential, ±3 kJ/mol)

reaction	ΔH (kJ/mol)	Gibbs energy of reaction (kJ/mol)
ClC=Cc1cccs1 + ClCl (chlorine) → ClC=Cc1cc(Cl)cs1 + Cl (hydrogen chloride)	-112	-112
ClC=Cc1cccs1 + O[N+](=O)[O-] (nitric acid) → O=[N+]([O-])c1ccc(C=CCl)s1 + O (water)	-111	-105
ClC=Cc1cccs1 + BrBr (bromine) → ClC(Br)C(Br)c1cccs1	-81	-33
ClC=Cc1cccs1 + C=CC=C (1,3-butadiene) → ClC1CC=CCC1c1cccs1	-163	-102